Reaction enthalpies from bond strengths (computed, gas phase, 298.15 K, bond dissociation enthalpies in kJ/mol, machine-learned potential, ±2 kJ/mol)

CC(Cl)CCBr + CCl (chloromethane) -> C (methane) + CC(Cl)C(Cl)CBr: ΔH -17 kJ/mol
  broken: H-C in CC(Cl)CCBr 407, C-Cl in CCl (chloromethane) 350
  formed: H-C in C (methane) 438, C-Cl in CC(Cl)C(Cl)CBr 336

CC(Cl)CCC(=O)O + O (water) -> O=C(O)CCO + CCCl (chloroethane): ΔH 59 kJ/mol
  broken: C-C in CC(Cl)CCC(=O)O 373, O-H in O (water) 496
  formed: C-O in O=C(O)CCO 403, C-H in CCCl (chloroethane) 407

CC(Cl)CCC(N)=O + OO (hydrogen peroxide) -> O (water) + CC(Cl)CCC(=O)NO: ΔH -113 kJ/mol
  broken: H-N in CC(Cl)CCC(N)=O 471, O-O in OO (hydrogen peroxide) 210
  formed: H-O in O (water) 496, N-O in CC(Cl)CCC(=O)NO 298

CC(Cl)CCC1CC1 + ClCl (chlorine) -> ClC1CC1 (chlorocyclopropane) + CC(Cl)CCCl: ΔH -85 kJ/mol
  broken: C-C in CC(Cl)CCC1CC1 414, Cl-Cl in ClCl (chlorine) 242
  formed: C-Cl in ClC1CC1 (chlorocyclopropane) 384, C-Cl in CC(Cl)CCCl 357

CC(Cl)CCN(C)C + F (hydrogen fluoride) -> CC(Cl)CF + CN(C)C (trimethylamine): ΔH 56 kJ/mol
  broken: C-C in CC(Cl)CCN(C)C 341, F-H in F (hydrogen fluoride) 570
  formed: C-F in CC(Cl)CF 468, C-H in CN(C)C (trimethylamine) 387

CC(Cl)CCS + Cl (hydrogen chloride) -> SCCC(Cl)Cl + C (methane): ΔH 33 kJ/mol
  broken: C-C in CC(Cl)CCS 373, Cl-H in Cl (hydrogen chloride) 431
  formed: C-Cl in SCCC(Cl)Cl 333, C-H in C (methane) 438

CC(F)CCBr + C (methane) -> CC(F)CC(C)Br + [H][H] (hydrogen): ΔH 41 kJ/mol
  broken: C-H in CC(F)CCBr 415, C-H in C (methane) 438
  formed: C-C in CC(F)CC(C)Br 377, H-H in [H][H] (hydrogen) 435

CC(F)CCCN + OO (hydrogen peroxide) -> NCCO (ethanolamine) + CC(F)CO: ΔH -218 kJ/mol
  broken: C-C in CC(F)CCCN 379, O-O in OO (hydrogen peroxide) 210
  formed: C-O in NCCO (ethanolamine) 405, C-O in CC(F)CO 402

CC(F)CCF + Cl (hydrogen chloride) -> CC(F)C(Cl)CF + [H][H] (hydrogen): ΔH 68 kJ/mol
  broken: C-H in CC(F)CCF 427, Cl-H in Cl (hydrogen chloride) 431
  formed: C-Cl in CC(F)C(Cl)CF 355, H-H in [H][H] (hydrogen) 435